# Computed enthalpies of isomers (isolated molecules, 298.15 K, ±0.9 kJ/mol)

## C10H21NO

isomer	enthalpy above the lowest of these (kJ/mol)
CC[C@H]1COCCC[C@@H]1CCN	0.0
CC[C@H]1COCCC[C@H]1CCN	2.4

## C5H11NO3Si

isomer	enthalpy above the lowest of these (kJ/mol)
CO/C(C[SiH3])=N\CC(=O)O	14.1
CO/C(C[SiH3])=N/CC(=O)O	0.0

## C6H9N

isomer	enthalpy above the lowest of these (kJ/mol)
C#CC/C=C\CN	8.7
C#CC/C=C/CN	0.0

## C12H16ClN

isomer	enthalpy above the lowest of these (kJ/mol)
C/N=C(/CC(C)C)c1ccc(Cl)cc1	2.9
C/N=C(\CC(C)C)c1ccc(Cl)cc1	0.0